Isomers of C6H9NO4, calculated (isolated molecules, 298.15 K, ±0.9 kJ/mol)

isomer: ΔH relative to the lowest isomer listed (kJ/mol)
CC/C=C/C(=O)OC[N+](=O)[O-]: 0.0
CC/C=C\C(=O)OC[N+](=O)[O-]: 8.4